## Computed geometry (isolated molecules, Å, at the energy minimum)

### C#Cc1cccc(C#C)c1, C10H6

Rotational constants (GHz): 2.705, 0.910, 0.681

16
C#Cc1cccc(C#C)c1
C 2.1146 -2.6994 -1.5747
C 1.4505 -1.7586 -1.2136
C 0.6640 -0.6410 -0.7892
C 0.4225 0.4234 -1.6636
C -0.3410 1.5052 -1.2462
C -0.8681 1.5404 0.0376
C -0.6318 0.4815 0.9201
C -1.1696 0.5117 2.2457
C -1.6217 0.5387 3.3643
C 0.1344 -0.6074 0.5015
H 2.6991 -3.5271 -1.8911
H 0.8354 0.3922 -2.6611
H -0.5256 2.3254 -1.9247
H -1.4621 2.3802 0.3669
H -2.0197 0.5621 4.3481
H 0.3190 -1.4272 1.1799

### C#Cc1cccc(C(=O)O)c1, C9H6O2

Rotational constants (GHz): 2.180, 0.741, 0.553

17
C#Cc1cccc(C(=O)O)c1
C -2.2360 1.7671 2.5425
C -1.4285 1.3864 1.7306
C -0.4718 0.9283 0.7704
C 0.5473 1.7763 0.3255
C 1.4761 1.3286 -0.6056
C 1.3994 0.0345 -1.1010
C 0.3858 -0.8149 -0.6601
C 0.3422 -2.1915 -1.2131
O 1.1223 -2.6301 -2.0197
O -0.6749 -2.9245 -0.7176
C -0.5488 -0.3742 0.2714
H -2.9471 2.1002 3.2569
H 0.6026 2.7823 0.7156
H 2.2600 1.9910 -0.9428
H 2.1111 -0.3357 -1.8241
H -0.6076 -3.7895 -1.1397
H -1.3321 -1.0342 0.6108

### C#Cc1cccc([C@H]2CO2)c1, C10H8O

Rotational constants (GHz): 2.710, 0.649, 0.543

19
C#Cc1cccc([C@H]2CO2)c1
C 2.3899 -3.3558 0.9318
C 1.7533 -2.3311 0.8900
C 0.9960 -1.1184 0.8302
C 0.6758 -0.4234 1.9996
C -0.0546 0.7557 1.9253
C -0.4790 1.2461 0.6965
C -0.1725 0.5534 -0.4737
C -0.6555 1.0354 -1.7920
C -2.0682 1.3670 -2.0040
O -1.0863 2.3937 -1.8658
C 0.5716 -0.6185 -0.4044
H 2.9527 -4.2552 0.9670
H 1.0046 -0.8096 2.9533
H -0.2917 1.2961 2.8305
H -1.0335 2.1717 0.6308
H -0.0817 0.7048 -2.6507
H -2.7467 1.2706 -1.1652
H -2.5011 1.2743 -2.9916
H 0.8268 -1.1568 -1.3076

### C#Cc1cccc(CCl)c1, C9H7Cl

Rotational constants (GHz): 2.121, 0.647, 0.529

17
C#Cc1cccc(CCl)c1
C 0.6016 2.0964 3.1424
C 0.4373 1.5773 2.0654
C 0.2460 0.9658 0.7861
C 0.4617 1.6983 -0.3850
C 0.2758 1.0989 -1.6229
C -0.1248 -0.2289 -1.7038
C -0.3448 -0.9686 -0.5435
C -0.7641 -2.3997 -0.6299
Cl 0.6620 -3.4915 -0.6997
C -0.1577 -0.3687 0.6967
H 0.7497 2.5534 4.0890
H 0.7735 2.7300 -0.3133
H 0.4436 1.6681 -2.5257
H -0.2647 -0.6962 -2.6695
H -1.3361 -2.7048 0.2403
H -1.3377 -2.5951 -1.5302
H -0.3212 -0.9348 1.6037

### C#Cc1cccc(OC(C)=O)c1, C10H8O2

Rotational constants (GHz): 2.156, 0.517, 0.441

20
C#Cc1cccc(OC(C)=O)c1
C 2.4889 2.3308 -2.9902
C 1.8928 1.9478 -2.0131
C 1.1868 1.4986 -0.8524
C 0.9706 2.3631 0.2238
C 0.2889 1.9145 1.3472
C -0.1849 0.6099 1.4185
C 0.0315 -0.2356 0.3400
O -0.3477 -1.5727 0.3722
C -1.6559 -1.8720 0.6213
C -1.8476 -3.3569 0.5909
O -2.5038 -1.0508 0.8220
C 0.7076 0.1871 -0.7901
H 3.0138 2.6674 -3.8491
H 1.3392 3.3767 0.1709
H 0.1243 2.5861 2.1772
H -0.7187 0.2578 2.2872
H -1.1778 -3.8294 1.3058
H -1.5931 -3.7329 -0.3979
H -2.8793 -3.5915 0.8254
H 0.8643 -0.4979 -1.6099

### C=C(C)c1cccc(B(O)O)c1, C9H11BO2

Rotational constants (GHz): 1.676, 0.577, 0.435

23
C=C(C)c1cccc(B(O)O)c1
C -0.5240 1.6140 2.8443
C -0.8783 0.7920 1.8486
C -2.3033 0.3388 1.7009
C 0.1006 0.3174 0.8422
C 1.4699 0.2605 1.1295
C 2.3804 -0.1683 0.1758
C 1.9383 -0.5582 -1.0839
C 0.5793 -0.5333 -1.4033
B 0.0363 -0.9730 -2.8025
O 0.8292 -1.3863 -3.8366
O -1.3090 -0.9464 -3.0119
C -0.3201 -0.0980 -0.4224
H -1.2507 1.9403 3.5747
H 0.4814 1.9964 2.9432
H -2.8887 0.6429 2.5653
H -2.7633 0.7740 0.8129
H -2.3632 -0.7447 1.5973
H 1.8214 0.5321 2.1149
H 3.4329 -0.2110 0.4191
H 2.6728 -0.8934 -1.8074
H 1.7633 -1.3806 -3.6306
H -1.5336 -1.2348 -3.8987
H -1.3716 -0.0805 -0.6715